# Isomers of C15H24N4O4 (calculated, isolated molecules, 298.15 K, machine-learned potential, ±0.3 kcal/mol)

isomer: ΔH relative to the lowest isomer listed (kcal/mol)
COC(=O)Nc1nc[nH]c1C[C@H](O)[C@@]1(C(C)=O)CCCCCN1: 0.0
COC(=O)Nc1nc[nH]c1C[C@H](O)[C@]1(C(C)=O)CCCCCN1: 0.6